# Isomers (computed, isolated molecules, 298.15 K)

## C8H20Si (±1.7 kJ/mol)

| isomer | relative enthalpy (kJ/mol) |
| --- | --- |
| CC(C)CC[Si](C)(C)C | 0 |
| CCCCC[Si](C)(C)C | 6 |
| CCC(C)(C)[Si](C)(C)C | 11 |

## C12H13NO (±1 kJ/mol)

| isomer | relative enthalpy (kJ/mol) |
| --- | --- |
| C=C[C@@H](C#N)C[C@H](C=C)c1ccco1 | 0 |
| C=C[C@@H](C#N)C[C@@H](C=C)c1ccco1 | 1 |

## C11H16Cl2FN3O2S2 (±1.3 kJ/mol)

| isomer | relative enthalpy (kJ/mol) |
| --- | --- |
| C[C@@]1(N)[C@@H](Cl)[C@@](F)(Cl)[C@@]1(S)NS(=O)(=O)[C@H]1CCC[C@@H]1C#N | 0 |
| C[C@@]1(N)[C@@H](Cl)[C@](F)(Cl)[C@@]1(S)NS(=O)(=O)[C@H]1CCC[C@H]1C#N | 11 |
| C[C@@]1(N)[C@@H](Cl)[C@](F)(Cl)[C@]1(S)NS(=O)(=O)[C@@H]1CCC[C@@H]1C#N | 14 |
| C[C@@]1(N)[C@@H](Cl)[C@](F)(Cl)[C@]1(S)NS(=O)(=O)[C@H]1CCC[C@H]1C#N | 27 |

## C10H10BNO3S (±3 kJ/mol)

| isomer | relative enthalpy (kJ/mol) |
| --- | --- |
| CC(=O)Nc1cccc2cc(B(O)O)sc12 | 0 |
| N#Cc1ccc(COC(=S)CB(O)O)cc1 | 134 |
| N#Cc1ccc(CC(=S)OCB(O)O)cc1 | 146 |
| OB(O)c1ccc(CSc2ccon2)cc1 | 236 |

## C4H2ClNO3 (±1.7 kJ/mol)

| isomer | relative enthalpy (kJ/mol) |
| --- | --- |
| O=C(O)c1coc(Cl)n1 | 0 |
| O=C(O)c1nc(Cl)co1 | 10 |
| O=C(O)c1cc(Cl)no1 | 104 |
| O=C(O)c1cc(Cl)on1 | 105 |
| O=NOc1ccc(Cl)o1 | 329 |
| O=[N+]([O-])c1ccc(Cl)o1 | 350 |
| O=[N+]([O-])c1cocc1Cl | 358 |

## C8H13NO3 (±2 kJ/mol)

| isomer | relative enthalpy (kJ/mol) |
| --- | --- |
| N=C(CC1CCC1)OCC(=O)O | 0 |
| C=C(C)COC(=N)COC(C)=O | 1 |